# Effects of one substituent, computed (gas phase, 298.15 K, from a machine-learned potential, ±2 kJ/mol)

## Bond dissociation enthalpy

substituent: molecule; product; bond dissociation enthalpy (kJ/mol)
dimethylamino: COCCCCN(C)C; [CH2]CCOC + [CH2]N(C)C; 341
mercapto: COCCCCS; [CH2]CCOC + [CH2]S; 349
formyl: COCCCCC=O; [CH2]CCOC + [CH2]C=O; 351
acetamido: COCCCCNC(C)=O; [CH2]CCOC + [CH2]NC(C)=O; 356
trimethylsilyl: COCCCC[Si](C)(C)C; [CH2]CCOC + [CH2][Si](C)(C)C; 362
cyclopropyl: COCCCCC1CC1; [CH2]CCOC + [CH2]C1CC1; 362
carboxy: COCCCCC(=O)O; [CH2]CCOC + [CH2]C(=O)O; 362
ethyl: CCCCCCOC; [CH2]CC + [CH2]CCOC; 370
hydroxy: COCCCCO; [CH2]CCOC + [CH2]O; 370
isopropyl: COCCCCC(C)C; [CH2]CCOC + [CH2]C(C)C; 372
2-oxopropyl: COCCCCCC(C)=O; [CH2]CCOC + [CH2]CC(C)=O; 372
chloro: COCCCCCl; [CH2]CCOC + [CH2]Cl; 374
chloromethyl: COCCCCCCl; [CH2]CCOC + [CH2]CCl; 374
H: CCCCOC; [CH3] + [CH2]CCOC; 375
fluoromethyl: COCCCCCF; [CH2]CCOC + [CH2]CF; 377
nitro: COCCCC[N+](=O)[O-]; [CH2]CCOC + [CH2][N+](=O)[O-]; 384
trifluoromethoxy: COCCCCOC(F)(F)F; [CH2]CCOC + [CH2]OC(F)(F)F; 385

## Proton affinity

substituent: molecule; product; proton affinity (kJ/mol)
bromo: O=C(NC(Br)CO)c1ccccc1; OCC(Br)NC(=[OH+])c1ccccc1; 887
cyano: N#CC(CO)NC(=O)c1ccccc1; N#CC(CO)NC(=[OH+])c1ccccc1; 890
methylsulfonyl: CS(=O)(=O)C(CO)NC(=O)c1ccccc1; CS(=O)(=O)C(CO)NC(=[OH+])c1ccccc1; 899
chloro: O=C(NC(Cl)CO)c1ccccc1; OCC(Cl)NC(=[OH+])c1ccccc1; 900
carbamoyl: NC(=O)C(CO)NC(=O)c1ccccc1; NC(=O)C(CO)NC(=[OH+])c1ccccc1; 902
formyl: O=CC(CO)NC(=O)c1ccccc1; O=CC(CO)NC(=[OH+])c1ccccc1; 904
methoxy: COC(CO)NC(=O)c1ccccc1; COC(CO)NC(=[OH+])c1ccccc1; 908
hydroxy: O=C(NC(O)CO)c1ccccc1; OCC(O)NC(=[OH+])c1ccccc1; 909
acetyl: CC(=O)C(CO)NC(=O)c1ccccc1; CC(=O)C(CO)NC(=[OH+])c1ccccc1; 913
ethyl: CCC(CO)NC(=O)c1ccccc1; CCC(CO)NC(=[OH+])c1ccccc1; 926
methylthio: CSC(CO)NC(=O)c1ccccc1; CSC(CO)NC(=[OH+])c1ccccc1; 926
phenyl: O=C(NC(CO)c1ccccc1)c1ccccc1; OCC(NC(=[OH+])c1ccccc1)c1ccccc1; 928
aminomethyl: NCC(CO)NC(=O)c1ccccc1; NCC(CO)NC(=[OH+])c1ccccc1; 934
dimethylamino: CN(C)C(CO)NC(=O)c1ccccc1; CN(C)C(CO)NC(=[OH+])c1ccccc1; 938
H: O=C(NCCO)c1ccccc1; OCCNC(=[OH+])c1ccccc1; 938
acetoxy: CC(=O)OC(CO)NC(=O)c1ccccc1; CC(=O)OC(CO)NC(=[OH+])c1ccccc1; 939
acetamido: CC(=O)NC(CO)NC(=O)c1ccccc1; CC(=O)NC(CO)NC(=[OH+])c1ccccc1; 940
methoxycarbonyl: COC(=O)C(CO)NC(=O)c1ccccc1; COC(=O)C(CO)NC(=[OH+])c1ccccc1; 940
vinyl: C=CC(CO)NC(=O)c1ccccc1; C=CC(CO)NC(=[OH+])c1ccccc1; 942
methyl: CC(CO)NC(=O)c1ccccc1; CC(CO)NC(=[OH+])c1ccccc1; 946